Geometry, calculated (gas phase, Å, at the energy minimum):

CC(=O)OCC(=O)OCc1ccco1, C9H10O5

Rotational constants (GHz): 2.077, 0.293, 0.282

24
C9H10O5
C -1.207 -2.426 -3.140
C 1.732 2.249 1.933
H -3.436 -2.488 -3.254
H 0.649 -2.142 -1.882
C -1.137 -1.739 0.493
C -2.501 -2.374 -2.739
H 3.615 2.817 2.719
H -1.951 -2.174 1.064
O -1.208 -0.323 0.782
O 0.966 -0.132 0.208
H -0.857 -2.606 -4.140
H 3.598 2.486 0.972
H 2.909 3.989 1.572
O -2.583 -2.131 -1.407
H -0.804 1.915 1.831
O 1.389 1.537 2.838
C -1.302 -2.024 -0.948
C -0.068 0.350 0.582
H -0.181 -2.119 0.843
C -0.422 -2.194 -1.967
H -0.898 2.249 0.087
C 3.054 2.936 1.800
C -0.290 1.818 0.878
O 0.934 2.526 0.874

Nc1ccc2ccccc2n1, C9H8N2

Rotational constants (GHz): 2.848, 0.872, 0.668

19
C9H8N2
H -2.295 -1.218 -1.131
C 0.019 0.372 0.791
H -0.331 1.097 2.789
C -0.771 0.591 1.940
H 1.837 1.290 1.531
C -2.077 0.167 1.977
C -0.538 -0.289 -0.329
C 1.418 -0.141 -1.517
C 2.074 0.536 -0.446
H -3.661 -0.825 0.897
H -2.679 0.336 2.858
H 1.667 -1.017 -3.306
N 0.171 -0.542 -1.468
H 3.103 0.848 -0.556
C 1.374 0.783 0.695
C -2.633 -0.492 0.862
H 3.102 -0.435 -2.625
N 2.104 -0.347 -2.696
C -1.884 -0.716 -0.268

FC(F)(F)O[C@H]1CC[C@@H]1S, C5H7F3OS

Rotational constants (GHz): 1.779, 0.804, 0.631

17
C5H7F3OS
H -1.642 -0.763 1.385
H -0.351 -1.353 -0.894
F -0.244 1.159 -2.290
H 0.761 0.993 0.707
S 2.035 -1.021 -1.038
C -0.069 0.348 0.423
C 0.367 -1.603 1.155
H -0.522 -0.069 2.582
C -0.610 -0.483 1.583
C 0.424 -0.950 -0.244
H 1.325 -1.518 1.665
H 1.687 -0.421 -2.182
F 0.304 2.716 -0.919
F -1.716 2.598 -1.659
H 0.020 -2.630 1.203
O -1.084 1.115 -0.228
C -0.686 1.882 -1.248

c1ccc(CCC[C@H]2CCS[C@H]3CCC[C@H]3C2)cc1, C18H26S

Rotational constants (GHz): 0.660, 0.148, 0.137

45
C18H26S
C 0.650 0.308 -1.412
H 0.028 -0.397 0.932
H 0.070 1.624 2.214
C -1.588 1.425 -1.430
C -2.533 2.482 -0.876
H 0.128 2.058 -0.307
H 0.263 -0.705 -1.561
C 1.773 -3.853 -3.074
C -2.298 2.702 3.227
C 2.647 -2.008 -1.767
C -0.912 1.218 1.944
H -3.376 2.612 -1.556
C -0.354 1.110 -0.580
H -2.025 3.447 -0.805
H -1.466 3.153 3.775
H -2.140 0.497 -1.601
C -0.734 0.354 0.705
C -1.474 0.428 3.153
C 2.156 -2.519 -2.967
C 2.746 -2.867 -0.671
H -2.588 1.269 4.860
H 1.582 -5.734 -2.056
H -1.318 3.297 1.366
H -1.660 -0.198 0.527
C 2.040 0.246 -0.794
H 3.130 -2.488 0.268
C -2.580 1.303 3.772
H -3.148 3.380 3.283
C -1.840 2.439 1.794
H -0.682 0.229 3.875
H -3.559 0.970 3.426
C 3.034 -0.559 -1.636
H 2.074 -1.865 -3.826
H -1.865 -0.538 2.834
H 1.397 -4.231 -4.014
H 4.025 -0.489 -1.183
H 2.451 -4.850 0.088
H 0.735 0.758 -2.407
H 1.990 -0.192 0.206
H -1.256 1.781 -2.411
S -3.287 2.151 0.734
H 3.106 -0.115 -2.631
C 2.364 -4.199 -0.771
C 1.875 -4.697 -1.975
H 2.422 1.263 -0.671